# Conformers, calculated (isolated molecules, atoms numbered as in the SMILES, hydrogens last, from a machine-learned potential, ±0.4 kJ/mol)

## C=CCNC(=S)Nc1cccs1

| conformer | shape | energy above the lowest (kJ/mol) |
| --- | --- | --- |
| 1 | C1-C2-C3-N4 121°; C2-C3-N4-C5 86°; C3-N4-C5-S6 5°; N4-C5-N7-C8 -11°; C5-N7-C8-C9 87° | 0.00 |
| 2 | C1-C2-C3-N4 -121°; C2-C3-N4-C5 -87°; C3-N4-C5-S6 -5°; N4-C5-N7-C8 -7°; C5-N7-C8-C9 79° | 0.33 |
| 3 | C1-C2-C3-N4 120°; C2-C3-N4-C5 141°; C3-N4-C5-S6 -1°; N4-C5-N7-C8 10°; C5-N7-C8-C9 -88° | 1.27 |
| 4 | C1-C2-C3-N4 -117°; C2-C3-N4-C5 -153°; C3-N4-C5-S6 5°; N4-C5-N7-C8 9°; C5-N7-C8-C9 -81° | 1.47 |
| 5 | C1-C2-C3-N4 117°; C2-C3-N4-C5 144°; C3-N4-C5-S6 -3°; N4-C5-N7-C8 -10°; C5-N7-C8-C9 79° | 1.56 |

## COC(=O)[C@@H](NC(=O)c1cnccn1)[C@@H](C)[C@H]1CCSC1

| conformer | shape | energy above the lowest (kJ/mol) |
| --- | --- | --- |
| 1 | C1-O2-C3-O4 -1°; O2-C3-C5-N6 179°; C3-C5-N6-C7 -129°; C5-N6-C7-O8 -8°; N6-C7-C9-C10 178° | 0.00 |
| 2 | C1-O2-C3-O4 -1°; O2-C3-C5-N6 168°; C3-C5-N6-C7 -135°; C5-N6-C7-O8 -7°; N6-C7-C9-C10 178° | 0.76 |
| 3 | C1-O2-C3-O4 -2°; O2-C3-C5-N6 137°; C3-C5-N6-C7 -132°; C5-N6-C7-O8 -3°; N6-C7-C9-C10 180° | 1.52 |
| 4 | C1-O2-C3-O4 -1°; O2-C3-C5-N6 -18°; C3-C5-N6-C7 -91°; C5-N6-C7-O8 -6°; N6-C7-C9-C10 177° | 6.14 |

## COC(=O)[C@@H]1C[C@@H]2C[C@@H]([Si](C)(C)C)N[C@@H](SC)[C@H]2C1

| conformer | shape | energy above the lowest (kJ/mol) |
| --- | --- | --- |
| 1 | C1-O2-C3-O4 1°; O2-C3-C5-C6 -154°; C8-C9-Si10-C11 -170°; N14-C15-S16-C17 -61° | 0.00 |
| 2 | C1-O2-C3-O4 1°; O2-C3-C5-C6 -156°; C8-C9-Si10-C11 -178°; N14-C15-S16-C17 -155° | 2.33 |
| 3 | C1-O2-C3-O4 0°; O2-C3-C5-C6 70°; C8-C9-Si10-C11 71°; N14-C15-S16-C17 -62° | 4.24 |
| 4 | C1-O2-C3-O4 0°; O2-C3-C5-C6 61°; C8-C9-Si10-C11 61°; N14-C15-S16-C17 -154° | 6.18 |

## COC(=O)[C@@H]1C[C@@H]2C[C@H]([Si](C)(C)C)N[C@@H](SC)[C@@H]2C1

| conformer | shape | energy above the lowest (kJ/mol) |
| --- | --- | --- |
| 1 | C1-O2-C3-O4 0°; O2-C3-C5-C6 61°; C8-C9-Si10-C11 -53°; N14-C15-S16-C17 -56°; C6 on C7 equatorial; Si10 on C9 equatorial; S16 on C15 axial; C19 on C18 axial | 0.00 |
| 2 | C1-O2-C3-O4 0°; O2-C3-C5-C6 -134°; C8-C9-Si10-C11 50°; N14-C15-S16-C17 -65° | 13.03 |
| 3 | C1-O2-C3-O4 1°; O2-C3-C5-C6 -139°; C8-C9-Si10-C11 50°; N14-C15-S16-C17 -64° | 13.06 |
| 4 | C1-O2-C3-O4 1°; O2-C3-C5-C6 -135°; C8-C9-Si10-C11 63°; N14-C15-S16-C17 -66° | 16.20 |
| 5 | C1-O2-C3-O4 0°; O2-C3-C5-C6 60°; C8-C9-Si10-C11 64°; N14-C15-S16-C17 62° | 19.43 |